Calculated electron affinities of radicals (isolated molecules, 298.15 K, machine-learned potential, ±0.5 kcal/mol):

radical	anion	electron affinity (kcal/mol)
[C]#Cc1cnncn1	[C-]#Cc1cnncn1	94.3